**Bond strengths, calculated (isolated molecules, 298.15 K, some bonds left out, machine-learned potential, ±0.6 kcal/mol)**

CCN(CC(CC=NO)C(C)(C)C)c1ccccc1:

bond	radicals formed	bond dissociation enthalpy (kcal/mol)
C-H	CCN(CC(CC=NO)C(C)(C)C)c1cc[c]cc1 + [H]	113.2
C-H	CCN(CC(CC=NO)C(C)(C)C)c1[c]cccc1 + [H]	110.5
C-H	CCN(CC(CC=NO)C(C)(C)C)c1c[c]ccc1 + [H]	110.4
C-H	CCN(CC(C[C]=NO)C(C)(C)C)c1ccccc1 + [H]	104.2
C-H	[CH2]CN(CC(CC=NO)C(C)(C)C)c1ccccc1 + [H]	101.8
C-H	[CH2]C(C)(C)C(CC=NO)CN(CC)c1ccccc1 + [H]	101.3
C-H	CCN(C[C](CC=NO)C(C)(C)C)c1ccccc1 + [H]	95.8
C-C	[CH2]C(CN(CC)c1ccccc1)C(C)(C)C + [CH]=NO	95.8
C-N	CC[N]CC(CC=NO)C(C)(C)C + [c]1ccccc1	93.3
C-H	C[CH]N(CC(CC=NO)C(C)(C)C)c1ccccc1 + [H]	91.4
C-H	CCN([CH]C(CC=NO)C(C)(C)C)c1ccccc1 + [H]	89.1
C-H	CCN(CC([CH]C=NO)C(C)(C)C)c1ccccc1 + [H]	85.5
C-C	CCN(CC(CC=NO)[C](C)C)c1ccccc1 + [CH3]	83.8
O-H	CCN(CC(CC=N[O])C(C)(C)C)c1ccccc1 + [H]	83.8
C-C	CCN(C[CH]CC=NO)c1ccccc1 + C[C](C)C	81.1
C-C	[CH3] + [CH2]N(CC(CC=NO)C(C)(C)C)c1ccccc1	78.9
C-C	[CH2]N(CC)c1ccccc1 + CC(C)(C)[CH]CC=NO	75.8
C-C	CCN(C[CH]C(C)(C)C)c1ccccc1 + [CH2]C=NO	71.4
C-N	CC[N]c1ccccc1 + [CH2]C(CC=NO)C(C)(C)C	69.2
C-N	[CH2]C + CC(C)(C)C(CC=NO)C[N]c1ccccc1	68.9
N-O	CCN(CC(CC=[N])C(C)(C)C)c1ccccc1 + [OH]	60.1

CCN(CNc1ncn[nH]1)COC(C)=O:

bond	radicals formed	bond dissociation enthalpy (kcal/mol)
C-H	CCN(CNc1n[c]n[nH]1)COC(C)=O + [H]	118.0
C-N	CCN(C[NH])COC(C)=O + [c]1ncn[nH]1	113.2
C-H	[CH2]CN(CNc1ncn[nH]1)COC(C)=O + [H]	102.2
C-O	CCN(C[O])CNc1ncn[nH]1 + C[C]=O	100.6
C-H	[CH2]C(=O)OCN(CC)CNc1ncn[nH]1 + [H]	99.2
C-H	CCN([CH]OC(C)=O)CNc1ncn[nH]1 + [H]	97.0
C-H	C[CH]N(CNc1ncn[nH]1)COC(C)=O + [H]	93.6
C-C	CCN(CNc1ncn[nH]1)CO[C]=O + [CH3]	93.0
C-H	CCN([CH]Nc1ncn[nH]1)COC(C)=O + [H]	92.6
N-H	CCN(C[N]c1ncn[nH]1)COC(C)=O + [H]	90.9
N-H	CCN(CNC1=NC=N[N]1)COC(C)=O + [H]	89.2
C-O	[CH2]N(CC)CNc1ncn[nH]1 + CC([O])=O	86.1
C-N	[CH2]C + CC(=O)OC[N]CNc1ncn[nH]1	85.5
C-N	CC[N]CNc1ncn[nH]1 + [CH2]OC(C)=O	85.1
C-C	[CH3] + [CH2]N(CNc1ncn[nH]1)COC(C)=O	82.6
C-N	CC[N]COC(C)=O + [CH2]Nc1ncn[nH]1	80.5
C-N	[CH2]N(CC)COC(C)=O + [NH]c1ncn[nH]1	71.6

CCN(N)c1cnco1:

bond	radicals formed	bond dissociation enthalpy (kcal/mol)
C-H	CCN(N)c1[c]nco1 + [H]	119.4
C-H	CCN(N)c1cn[c]o1 + [H]	118.7
C-H	[CH2]CN(N)c1cnco1 + [H]	102.6
C-H	C[CH]N(N)c1cnco1 + [H]	93.9
C-N	CC[N]N + [c]1cnco1	90.1
C-C	[CH3] + [CH2]N(N)c1cnco1	83.8
N-H	CCN([NH])c1cnco1 + [H]	81.4
C-N	[CH2]C + N[N]c1cnco1	56.0
N-N	CC[N]c1cnco1 + [NH2]	45.4

CCN(N)c1ncno1:

bond	radicals formed	bond dissociation enthalpy (kcal/mol)
C-H	CCN(N)c1n[c]no1 + [H]	117.5
C-H	[CH2]CN(N)c1ncno1 + [H]	103.0
C-N	CC[N]N + [c]1ncno1	95.9
C-H	C[CH]N(N)c1ncno1 + [H]	94.3
C-C	[CH3] + [CH2]N(N)c1ncno1	84.3
N-H	CCN([NH])c1ncno1 + [H]	82.9
C-N	[CH2]C + N[N]c1ncno1	63.6
N-N	CC[N]c1ncno1 + [NH2]	61.1

CCN(O)C1CCS1:

bond	radicals formed	bond dissociation enthalpy (kcal/mol)
C-H	[CH2]CN(O)C1CCS1 + [H]	101.3
C-H	CCN(O)C1[CH]CS1 + [H]	99.2
C-H	CCN(O)C1C[CH]S1 + [H]	94.0
C-H	C[CH]N(O)C1CCS1 + [H]	93.9
C-H	CCN(O)[C]1CCS1 + [H]	92.0
C-C	[CH3] + [CH2]N(O)C1CCS1	87.9
O-H	CCN([O])C1CCS1 + [H]	75.4
C-N	[CH2]C + O[N]C1CCS1	70.9
C-N	CC[N]O + [CH]1CCS1	66.8
N-O	CC[N]C1CCS1 + [OH]	62.1

CCN(O)c1ccnc(Cl)n1:

bond	radicals formed	bond dissociation enthalpy (kcal/mol)
C-H	CCN(O)c1[c]cnc(Cl)n1 + [H]	115.1
C-H	CCN(O)c1c[c]nc(Cl)n1 + [H]	108.1
C-H	[CH2]CN(O)c1ccnc(Cl)n1 + [H]	103.0
C-Cl	CCN(O)c1ccn[c]n1 + [Cl]	93.6
C-H	C[CH]N(O)c1ccnc(Cl)n1 + [H]	91.5
C-N	CC[N]O + Clc1n[c]ccn1	85.2
C-C	[CH3] + [CH2]N(O)c1ccnc(Cl)n1	82.2
O-H	CCN([O])c1ccnc(Cl)n1 + [H]	72.5
C-N	[CH2]C + O[N]c1ccnc(Cl)n1	65.8
N-O	CC[N]c1ccnc(Cl)n1 + [OH]	59.0

CCN(c1cn(CN)c(C(F)(F)F)c1Br)C(N)c1nnns1:

bond	radicals formed	bond dissociation enthalpy (kcal/mol)
C-F	CCN(c1cn(CN)c([C](F)F)c1Br)C(N)c1nnns1 + [F]	119.6
C-H	CCN(c1[c]n(CN)c(C(F)(F)F)c1Br)C(N)c1nnns1 + [H]	116.1
C-C	CCN(c1cn(CN)[c]c1Br)C(N)c1nnns1 + F[C](F)F	115.8
N-H	CCN(c1cn(C[NH])c(C(F)(F)F)c1Br)C(N)c1nnns1 + [H]	104.3
C-N	CC[N]C(N)c1nnns1 + NCn1c[c]c(Br)c1C(F)(F)F	104.0
C-C	CCN([CH]N)c1cn(CN)c(C(F)(F)F)c1Br + [c]1nnns1	103.6
N-H	CCN(c1cn(CN)c(C(F)(F)F)c1Br)C([NH])c1nnns1 + [H]	102.7
C-H	[CH2]CN(c1cn(CN)c(C(F)(F)F)c1Br)C(N)c1nnns1 + [H]	101.6
C-H	CCN(c1cn([CH]N)c(C(F)(F)F)c1Br)C(N)c1nnns1 + [H]	95.1
C-H	C[CH]N(c1cn(CN)c(C(F)(F)F)c1Br)C(N)c1nnns1 + [H]	93.6
C-Br	CCN(c1[c]c(C(F)(F)F)n(CN)c1)C(N)c1nnns1 + [Br]	86.2
C-C	[CH3] + [CH2]N(c1cn(CN)c(C(F)(F)F)c1Br)C(N)c1nnns1	84.5
C-N	[CH2]n1cc(N(CC)C(N)c2nnns2)c(Br)c1C(F)(F)F + [NH2]	84.3
C-H	CCN([C](N)c1nnns1)c1cn(CN)c(C(F)(F)F)c1Br + [H]	73.5
C-N	[CH2]C + NCn1cc([N]C(N)c2nnns2)c(Br)c1C(F)(F)F	71.8
C-N	CCN(C1=C[N]C(C(F)(F)F)=C1Br)C(N)c1nnns1 + [CH2]N	71.4
C-N	CCN([CH]c1nnns1)c1cn(CN)c(C(F)(F)F)c1Br + [NH2]	68.4
C-N	CC[N]c1cn(CN)c(C(F)(F)F)c1Br + N[CH]c1nnns1	52.0

CCN1CCC(C(NC)NC(=O)OC)SC1CCO:

bond	radicals formed	bond dissociation enthalpy (kcal/mol)
N-H	CCN1CCC(C([N]C(=O)OC)NC)SC1CCO + [H]	106.5
O-H	CCN1CCC(C(NC)NC(=O)OC)SC1CC[O] + [H]	105.7
C-H	CCN1CCC(C(NC)NC(=O)OC)SC1[CH]CO + [H]	100.0
C-H	[CH2]OC(=O)NC(NC)C1CCN(CC)C(CCO)S1 + [H]	99.1
C-O	CCN1CCC(C(NC)N[C]=O)SC1CCO + C[O]	99.0
C-H	CCN1C[CH]C(C(NC)NC(=O)OC)SC1CCO + [H]	98.8
N-H	CCN1CCC(C([N]C)NC(=O)OC)SC1CCO + [H]	96.1
C-O	[CH2]CC1SC(C(NC)NC(=O)OC)CCN1CC + [OH]	95.3
C-H	C[CH]N1CCC(C(NC)NC(=O)OC)SC1CCO + [H]	94.1
C-H	CCN1CCC(C(NC)NC(=O)OC)SC1C[CH]O + [H]	93.1
C-H	[CH2]NC(NC(=O)OC)C1CCN(CC)C(CCO)S1 + [H]	93.0
C-H	CCN1CCC([C](NC)NC(=O)OC)SC1CCO + [H]	92.9
C-H	CCN1CCC(C(NC)NC(=O)OC)S[C]1CCO + [H]	91.4
C-H	CCN1CC[C](C(NC)NC(=O)OC)SC1CCO + [H]	90.7
C-N	CCN1CCC([CH]NC)SC1CCO + COC([NH])=O	89.6
C-O	CCN1CCC(C(NC)NC([O])=O)SC1CCO + [CH3]	87.5
C-C	[CH2]C1SC(C(NC)NC(=O)OC)CCN1CC + [CH2]O	86.8
C-C	CCN1[CH]SC(C(NC)NC(=O)OC)CC1 + [CH2]CO	85.3
C-N	CCN1CCC(C([NH])NC(=O)OC)SC1CCO + [CH3]	84.6
C-C	[CH3] + [CH2]N1CCC(C(NC)NC(=O)OC)SC1CCO	81.8
C-N	CCN1CCC([CH]NC(=O)OC)SC1CCO + C[NH]	80.5
C-N	[CH2]C + CNC(NC(=O)OC)C1CC[N]C(CCO)S1	78.6
C-C	CCN1CC[CH]SC1CCO + CN[CH]NC(=O)OC	78.1